# Geometry, computed (gas phase, Å, at the energy minimum)

28
C7H18N2Si
H -1.7942 -2.2389 -0.7423
H -1.7319 0.1429 0.3979
C 0.5692 -2.4528 1.0027
N -1.1967 0.5169 1.1773
H 3.2159 -0.6430 0.2329
H 2.9144 -1.6717 -1.1652
H -0.6979 3.7427 0.5337
H -1.5300 2.7096 -0.6238
H 0.8038 0.6760 1.7086
H -2.6610 2.0199 1.3884
H -0.4581 -2.5211 1.3627
H -0.2091 -0.2710 -2.2410
H 0.8214 -3.3815 0.4880
H -2.2523 -1.5407 -2.1302
Si 0.7847 -0.9671 -0.1077
C 0.4016 1.9123 -0.0166
N -1.6925 -1.4007 -1.2993
C -0.8928 2.7063 0.2609
C 0.2218 0.5880 0.7827
C 2.5679 -0.7843 -0.6335
H 1.2129 -2.3721 1.8800
C -1.5775 1.9133 1.3817
H 1.2889 2.4491 0.3174
C -0.2764 -1.1897 -1.6515
H 0.1446 -1.9862 -2.2795
H 0.5198 1.7359 -1.0874
H 2.7020 0.0750 -1.2921
H -1.1984 2.2331 2.3553

Structure: C[Si](C)(CN)[C@H]1CCCN1

40
C10H24N2O2Si2
H 1.4481 -1.0889 -2.8410
N -1.5564 1.2380 1.8479
H 0.7790 3.1428 1.3108
C -2.1906 -0.6069 -2.2811
C 1.5407 0.1757 0.1273
H -1.8229 -0.1203 -3.1814
C 1.4391 2.6018 1.9906
H 1.2499 2.9603 3.0046
H -3.1904 -0.2456 -2.0617
H -0.6950 -4.7396 0.0334
C -0.6810 -2.9152 -0.3153
H 2.2637 0.2306 4.0580
Si 0.3539 0.4863 -1.2740
C -1.2016 -0.5681 -1.0749
H 2.5088 0.6036 -0.1626
H -0.5686 0.3417 3.5452
H 2.4648 2.8723 1.7339
H -1.6701 -2.5797 -3.2319
O -0.1361 -2.6561 0.7413
Si 1.1944 0.7468 1.8723
C -0.5515 0.3393 2.4469
C 2.3808 -0.1154 3.0299
H 0.5193 0.1154 -3.7393
H -0.8139 2.5323 -0.5397
H -1.3700 2.1946 2.1201
H 3.4158 0.0605 2.7321
C -0.1964 2.2677 -1.3981
H 1.6802 -0.9103 0.1719
H -0.7645 -0.6852 2.1331
H -1.7033 -0.3436 -0.1312
O -1.0039 -4.1806 -0.6869
H 0.6592 2.9445 -1.4309
H -0.7835 2.4311 -2.3038
N -1.0181 -2.0279 -1.2610
C -2.0402 -2.1451 -2.3057
H -2.4785 1.0220 2.2048
H 2.0796 0.5443 -3.0478
C 1.1702 -0.0343 -2.8763
H 2.2084 -1.1929 3.0132
H -2.9194 -2.6961 -1.9728

Structure: C[Si](C)(CN)C[Si](C)(C)[C@H]1CCN1C(=O)O

21
C5H11N3OSi
Si 0.2666 -0.0836 -0.6722
H -2.5879 1.2472 3.1651
H -0.1399 -2.4933 -0.4866
N 1.6726 -1.0080 1.4952
H 0.5291 2.1830 -1.6273
C 0.3300 1.1889 -2.0274
O -2.3440 0.6764 0.0756
H 2.5411 -1.0916 2.0053
N -3.1276 1.0482 1.1750
C 1.8332 -0.1046 0.3487
C -0.1777 -1.7717 -1.3017
H 2.1254 0.9194 0.6151
H 2.6265 -0.4943 -0.2958
C -1.0987 0.4515 0.5323
H 1.1167 0.9484 -2.7436
N -1.0033 0.6428 1.8202
C -2.2832 1.0078 2.1613
H -1.1785 -1.7820 -1.7336
H 0.5272 -2.0906 -2.0707
H 0.9883 -0.6202 2.1329
H -0.6159 1.2262 -2.5680

Structure: C[Si](C)(CN)c1ncno1

51
C18H28N2OSSi
C 3.4805 -0.8698 0.1470
H -1.0087 -0.9404 -1.2123
H 1.3084 -0.7009 4.1362
C -1.1464 1.3884 2.1833
H 0.1832 -1.3157 0.3294
H 0.6057 2.3457 -1.9025
H 4.1086 -1.5725 -0.4075
H -3.4564 3.7570 -1.9796
Si -1.8285 1.8961 -1.9095
C 1.5155 -1.2924 -1.3727
C -1.6471 0.2547 -2.8341
H 2.1004 -2.0204 -1.9442
O 1.0760 -0.0703 -3.3813
C 1.8202 -2.6476 0.7293
H 3.0034 0.2304 -1.6544
C 2.4842 -0.2416 -0.8216
H 3.5665 -2.1725 1.8595
C 0.6092 -0.6107 -2.3884
C -1.9904 1.4153 -0.1009
H -3.9509 -0.4944 1.9382
H -2.6017 -0.2629 -2.9461
H -1.2388 0.4126 -3.8320
H 2.9116 0.0398 2.6393
H 4.1460 -0.1033 0.5504
C 0.4882 -2.2090 3.0723
H -0.2972 -1.6600 2.5380
C -2.1903 0.5583 2.5756
N 1.6126 -1.3694 3.4395
H 0.1544 -2.8059 -0.6108
H 2.3930 -3.3996 0.1792
H -0.2243 2.4477 0.5707
C 2.1513 -0.6573 2.2839
H -3.7844 0.2523 -0.3924
C -0.2903 2.9162 -2.1497
H -3.3019 2.9968 -3.5643
H 1.3757 -0.0667 1.7765
C -1.0482 1.8063 0.8583
C 0.8083 -2.0202 -0.2293
N -0.7176 -0.6082 -2.1142
C -3.0345 0.5784 0.3200
H 1.9066 0.5410 -0.3189
C -3.3527 2.8002 -2.4923
H -2.2699 0.2322 3.6035
H -4.2565 2.2204 -2.3001
C -3.1362 0.1505 1.6394
H -0.2014 3.2128 -3.1953
C 2.8083 -1.6218 1.2990
S 1.0221 -3.6003 2.0541
H -0.3082 3.8220 -1.5415
H 0.0524 -2.6521 3.9660
H -0.4096 1.7108 2.9072

Structure: C[Si](C)(CNC(=O)[C@H]1CC[C@H]2CNCS[C@H]2C1)c1ccccc1

51
C18H28N2OSSi
C -3.1477 2.2243 1.9552
H -2.2469 -3.2473 1.1406
H 1.4026 -2.2787 3.0413
H -0.6808 -3.9511 1.5604
C -2.5346 0.0068 1.2416
H -3.5599 1.4288 0.0028
H 0.9239 -0.9027 4.0273
H 2.9146 -1.3277 -1.5462
H 3.9645 -0.2516 -0.6490
N 0.6156 1.6805 -5.1839
C -1.6984 -2.6769 4.3830
H -3.6054 3.1821 1.7518
C 0.5891 0.9792 -2.2287
S -1.0138 0.9339 -3.0791
H -2.7430 -2.9664 4.2632
C 1.8603 0.0213 -0.2750
H -2.5249 -0.7470 0.4639
C 3.0565 0.6551 -2.3918
C -1.9860 0.7422 3.4564
H 1.5678 -0.3691 -3.5548
H -1.4218 2.1036 -5.0993
H 0.4547 0.7861 -5.6305
H 3.2515 1.6755 -2.0434
C -1.9501 -0.2680 2.4840
H 3.8781 0.3913 -3.0614
H -1.6374 -1.9972 5.2342
N 1.2107 -0.5090 1.9987
C -0.5559 2.0631 -4.4427
C 1.7525 -0.9923 0.8518
C -1.2036 -3.0152 1.3600
H -1.1267 -3.5732 4.6278
H -2.5951 2.7360 3.9672
C 3.0256 -0.2980 -1.2025
H 2.0069 2.6171 -3.9738
C 0.7624 -1.3968 3.0671
C 1.8109 1.6086 -4.3532
H 2.0027 1.0185 0.1565
H 0.3538 -0.9962 -1.4264
H 0.7323 1.9992 -1.8507
H -1.5452 0.5673 4.4319
C 1.7423 0.6431 -3.1705
H -0.3922 3.0552 -4.0204
H 2.6537 1.3414 -4.9924
H -0.2943 0.2797 -0.3955
Si -1.0523 -1.8779 2.8252
C -3.1262 1.2388 0.9751
C -2.5781 1.9738 3.2005
O 2.0855 -2.1605 0.7201
C 0.5375 0.0158 -1.0524
H 0.8146 0.4153 1.9676
H -0.7504 -2.5808 0.4684

Structure: C[Si](C)(CNC(=O)[C@H]1CC[C@@H]2CNCS[C@H]2C1)c1ccccc1